Isomers, computed (gas phase, 298.15 K)

**C4H10N2O2 (±0.4 kcal/mol)**

isomer	ΔH relative to the lowest isomer listed (kcal/mol)
OCN[C@H]1NCCO1	0.0
ON[C@H]1CNCOC1	37.6
ONCN(O)C1CC1	80.7

**C10H14O (±0.5 kcal/mol)**

isomer	ΔH relative to the lowest isomer listed (kcal/mol)
CC(C)c1cccc(CO)c1	0.0
CCc1cccc(COC)c1	10.5
C=C(C)/C=C/[C@H]1C[C@H]1C(C)=O	36.5
O=C/C(=C/C1CCC1)C1CC1	54.6
C#CCC[C@H](CC=O)C(=C)C	57.9
C#C[C@H](C=C)C[C@@H](C=C)CO	72.7

**C4H8N4O (±0.4 kcal/mol)**

isomer	ΔH relative to the lowest isomer listed (kcal/mol)
N#C[C@H](N)C(=O)NCN	0.0
NN[C@H](O)n1ccnc1	27.0
CCNC(=O)CN=[N+]=[N-]	30.9
[N-]=[N+]=NC(=O)CCCN	32.5
CC(C)Nc1nnon1	56.2

**C15H27N (±0.3 kcal/mol)**

isomer	ΔH relative to the lowest isomer listed (kcal/mol)
CC(C)[C@H]1CCC[C@H]1/N=C/C1CCCCC1	0.0
CC(C)[C@H]1CCC[C@@H]1/N=C/C1CCCCC1	1.3
CC(C)[C@H]1CCC[C@@H]1/N=C\C1CCCCC1	4.9
CC(C)[C@H]1CCC[C@H]1/N=C\C1CCCCC1	8.2

**C4H7NO2S (±0.18 kcal/mol)**

isomer	ΔH relative to the lowest isomer listed (kcal/mol)
O=C1N[C@H](CO)[C@H]1S	0.0
O=C1N[C@H](CO)[C@@H]1S	0.2

**C15H15NO2 (±0.3 kcal/mol)**

isomer	ΔH relative to the lowest isomer listed (kcal/mol)
COc1ccc([C@H]2N[C@@H]2Oc2ccccc2)cc1	0.0
COc1ccc([C@H]2N[C@H]2Oc2ccccc2)cc1	0.9

**C11H17NS (±0.2 kcal/mol)**

isomer	ΔH relative to the lowest isomer listed (kcal/mol)
C#C[C@H]1CC[C@H]2CNCC[C@]21SC	0.0
C#C[C@H]1CC[C@@H]2CNCC[C@@]21SC	1.5
C#C[C@H]1CC[C@H]2CNCC[C@@]21SC	3.2
C#C[C@H]1CC[C@@H]2CNCC[C@]21SC	3.2

**C8H9N3O3 (±0.6 kcal/mol)**

isomer	ΔH relative to the lowest isomer listed (kcal/mol)
CC(=O)NCOC(=O)c1ncccn1	0.0
NNC(=O)c1cnccc1CC(=O)O	3.9
CC(=O)Nc1ccc(OC(C)=O)nn1	10.1
COC(=O)CC(=O)Nc1cccnn1	15.2
O=C(CCO)NC(=O)c1ccnnc1	23.3
O=C(Oc1nccnn1)[C@H]1CCCO1	44.7
COc1ccnc(/C=N\O)c1C(N)=O	45.0
O=C/C(=N/O)c1cc(CCO)ncn1	52.2
C=CO/N=C\c1nc(C(=O)OC)c[nH]1	56.2
CC(=O)ONc1nnccc1C(C)=O	58.0
O=C(Oc1ccnnn1)[C@H]1CCCO1	60.7
C(#C[C@H]1CCCOOC1)c1nnon1	173.4